Reaction thermochemistry, computed (gas phase, 298.15 K, ±2 kJ/mol):

reaction: reaction enthalpy (kJ/mol); ΔG (kJ/mol)
O=C(CO)OO + C (methane) ⇌ CC(=O)OO (peracetic acid) + CO (methanol): 11; 2
O=C(CO)OO + C (methane) ⇌ CCO (ethanol) + O=COO (performic acid): 34; 27